Electron affinities of radicals (calculated, gas phase, 298.15 K, machine-learned potential, ±0.5 kcal/mol)

radical                       anion                          electron affinity (kcal/mol)
[NH]Cc1ccc(O)cc1              [NH-]Cc1ccc(O)cc1              23.9
[NH]c1ccc(N)cc1               [NH-]c1ccc(N)cc1               28.7
[NH]Cc1ccc(O[N+](=O)[O-])cc1  [NH-]Cc1ccc(O[N+](=O)[O-])cc1  30.6
[NH]c1ccc(C2CO2)cc1           [NH-]c1ccc(C2CO2)cc1           41.5
Nc1ccc([CH]C(=O)O)cc1         Nc1ccc([CH-]C(=O)O)cc1         42.8
[NH]c1ccc(Cl)cc1              [NH-]c1ccc(Cl)cc1              42.9
[NH]c1ccc(CO)cc1              [NH-]c1ccc(CO)cc1              43.0
[NH]c1ccc(Br)cc1              [NH-]c1ccc(Br)cc1              44.2
[NH]c1ccc(CF)cc1              [NH-]c1ccc(CF)cc1              44.9
Nc1ccc(C[O])cc1               Nc1ccc(C[O-])cc1               47.0
[NH]c1ccc(CC(=O)O)cc1         [NH-]c1ccc(CC(=O)O)cc1         48.0
Nc1ccc(C(=O)O[O])cc1          Nc1ccc(C(=O)O[O-])cc1          51.7
NCc1ccc([O])cc1               NCc1ccc([O-])cc1               53.5
[NH]c1ccc(C=O)cc1             [NH-]c1ccc(C=O)cc1             57.0
[NH]c1ccc(C(=O)OO)cc1         [NH-]c1ccc(C(=O)OO)cc1         61.1
Nc1ccc(CC([O])=O)cc1          Nc1ccc(CC(=O)[O-])cc1          79.3